**Conformers (calculated, isolated molecules, atoms numbered as in the SMILES, hydrogens last, ±0.1 kcal/mol)**

C#Cc1ccnc(OC)c1

conformer: shape | energy above the lowest (kcal/mol)
1: N6-C7-O8-C9 0° | 0.00
2: N6-C7-O8-C9 -179° | 3.93

17
C#Cc1ccnc(OC)c1 conformer 1, 0.00 kcal/mol
C 0.361 3.251 2.472
C 0.104 2.329 1.737
C -0.207 1.234 0.870
C -1.532 0.993 0.467
C -1.773 -0.079 -0.364
N -0.817 -0.911 -0.814
C 0.420 -0.668 -0.426
O 1.417 -1.467 -0.845
C 1.043 -2.545 -1.699
C 0.790 0.390 0.416
H 0.590 4.060 3.120
H -2.335 1.631 0.801
H -2.778 -0.299 -0.697
H 1.969 -3.066 -1.919
H 0.340 -3.208 -1.199
H 0.586 -2.173 -2.613
H 1.823 0.527 0.692

17
C#Cc1ccnc(OC)c1 conformer 2, 3.93 kcal/mol
C -1.806 1.683 2.669
C -1.039 1.025 2.010
C -0.131 0.240 1.232
C 0.900 -0.476 1.841
C 1.740 -1.218 1.025
N 1.627 -1.289 -0.301
C 0.644 -0.601 -0.869
O 0.611 -0.734 -2.210
C -0.395 -0.021 -2.909
C -0.266 0.182 -0.154
H -2.480 2.261 3.251
H 1.035 -0.453 2.911
H 2.551 -1.789 1.457
H -0.246 -0.253 -3.957
H -1.392 -0.342 -2.603
H -0.294 1.054 -2.756
H -1.058 0.731 -0.636

C#Cc1ccnc(S(C)(=O)=O)c1

1: N6-C7-S8-C9 -45° | 0.00
2: N6-C7-S8-C9 -1° | 0.80
3: N6-C7-S8-C9 -180° | 5.51

19
C#Cc1ccnc(S(C)(=O)=O)c1 conformer 1, 0.00 kcal/mol
C 3.435 -1.503 2.195
C 2.421 -0.984 1.799
C 1.221 -0.366 1.331
C 0.293 0.171 2.224
C -0.864 0.757 1.725
N -1.136 0.854 0.422
C -0.235 0.340 -0.410
S -0.576 0.552 -2.150
C -2.282 0.134 -2.277
O 0.202 -0.430 -2.848
O -0.427 1.941 -2.462
C 0.942 -0.287 -0.036
H 4.330 -1.959 2.539
H 0.470 0.127 3.288
H -1.602 1.169 2.399
H -2.535 0.289 -3.324
H -2.415 -0.907 -1.999
H -2.850 0.798 -1.634
H 1.606 -0.696 -0.781

19
C#Cc1ccnc(S(C)(=O)=O)c1 conformer 2, 0.80 kcal/mol
C -4.361 0.391 0.401
C -3.183 0.135 0.454
C -1.789 -0.171 0.520
C -1.303 -1.109 1.436
C 0.055 -1.377 1.468
N 0.943 -0.783 0.660
C 0.460 0.102 -0.200
S 1.623 0.907 -1.291
C 3.179 0.228 -0.829
O 1.610 2.303 -0.968
O 1.312 0.489 -2.626
C -0.877 0.456 -0.325
H -5.398 0.614 0.353
H -1.979 -1.616 2.109
H 0.457 -2.098 2.166
H 3.891 0.722 -1.487
H 3.382 0.460 0.211
H 3.170 -0.843 -0.999
H -1.192 1.190 -1.052

19
C#Cc1ccnc(S(C)(=O)=O)c1 conformer 3, 5.51 kcal/mol
C 1.640 -3.604 -0.430
C 0.941 -2.694 -0.059
C 0.115 -1.614 0.379
C -0.868 -1.804 1.347
C -1.642 -0.717 1.738
N -1.497 0.508 1.235
C -0.554 0.672 0.312
S -0.477 2.366 -0.266
C 0.812 2.367 -1.474
O -1.706 2.646 -0.941
O -0.047 3.175 0.832
C 0.277 -0.332 -0.157
H 2.255 -4.408 -0.754
H -1.024 -2.778 1.786
H -2.412 -0.834 2.488
H 0.556 1.702 -2.293
H 1.759 2.106 -1.009
H 0.842 3.396 -1.827
H 1.030 -0.155 -0.908

C#Cc1ccnc(S)c1

1: N6-C7-S8-H13 1° | 0.00
2: N6-C7-S8-H13 180° | 0.92

14
C#Cc1ccnc(S)c1 conformer 1, 0.00 kcal/mol
C 3.245 1.004 0.429
C 2.115 0.638 0.219
C 0.778 0.201 -0.038
C 0.404 -0.259 -1.304
C -0.904 -0.668 -1.494
N -1.841 -0.651 -0.538
C -1.473 -0.211 0.663
S -2.688 -0.178 1.937
C -0.182 0.225 0.968
H 4.239 1.327 0.614
H 1.120 -0.294 -2.111
H -1.229 -1.030 -2.460
H -3.650 -0.678 1.155
H 0.067 0.573 1.959

14
C#Cc1ccnc(S)c1 conformer 2, 0.92 kcal/mol
C -2.458 1.661 -1.418
C -1.498 1.075 -0.982
C -0.359 0.382 -0.465
C 0.844 0.346 -1.176
C 1.912 -0.339 -0.622
N 1.864 -0.971 0.555
C 0.713 -0.930 1.223
S 0.760 -1.793 2.758
C -0.426 -0.271 0.761
H -3.302 2.178 -1.802
H 0.936 0.841 -2.130
H 2.859 -0.389 -1.143
H -0.504 -1.530 3.108
H -1.341 -0.261 1.334